Computed proton affinities (gas phase, 298.15 K, machine-learned potential, ±0.02 eV)

FC(F)c1c[nH]nn1

ion formed           atom  proton affinity (eV)
FC(F)c1c[nH]n[nH+]1  N     8.936
FC(F)c1c[nH][nH+]n1  N     8.421

O=C(C=CCBr)CF

ion formed         atom  proton affinity (eV)
[OH+]=C(C=CCBr)CF  O     8.564

OB(O)c1csnn1

ion formed        atom  proton affinity (eV)
OB(O)c1csn[nH+]1  N     9.175
OB(O)c1cs[nH+]n1  N     8.758

CN(C)CC(=O)SCO

ion formed          atom  proton affinity (eV)
C[NH+](C)CC(=O)SCO  N     9.664
CN(C)CC(=O)[SH+]CO  S     8.354

C=C(C)CC(N)CC#N

ion formed            atom  proton affinity (eV)
C=C(C)CC([NH3+])CC#N  N     9.387
C=C(C)CC(N)CC#[NH+]   N     8.510

FC(F)(F)C1OCOO1

ion formed           atom  proton affinity (eV)
FC(F)(F)C1OOC[OH+]1  O     7.113
FC(F)(F)C1OC[OH+]O1  O     7.000
FC(F)(F)C1OCO[OH+]1  O     6.936

C=Cc1cocc1C=O

ion formed         atom  proton affinity (eV)
C=Cc1cocc1C=[OH+]  O     8.778

CN(C)c1nnco1

ion formed        atom  proton affinity (eV)
CN(C)c1[nH+]nco1  N     9.660
CN(C)c1n[nH+]co1  N     9.400
C[NH+](C)c1nnco1  N     8.699

C=CC1COC(OC)C1

ion formed          atom  proton affinity (eV)
C=CC1COC([OH+]C)C1  O     8.844
C=CC1C[OH+]C(OC)C1  O     8.658

CSC1CCC(C#N)O1

ion formed          atom  proton affinity (eV)
C[SH+]C1CCC(C#N)O1  S     8.703
CSC1CCC(C#[NH+])O1  N     8.224
CSC1CCC(C#N)[OH+]1  O     8.042

O=C1C=CCC(Br)C1

ion formed           atom  proton affinity (eV)
[OH+]=C1C=CCC(Br)C1  O     8.733

COC1=CC(CO)C1

ion formed          atom  proton affinity (eV)
COC1=CC(C[OH2+])C1  O     8.535
C[OH+]C1=CC(CO)C1   O     8.043